# Tautomeric equilibria (computed, isolated molecules, 298.15 K, ±0.018 eV)

tautomer A	tautomer B	ΔH (A to B) (eV)	ΔG (A to B) (eV)
COC(O)CCC(=O)O	COC(O)CC=C(O)O	0.984	0.972
COC(O)CCC(C)=O	COC(O)CC=C(C)O	0.470	0.472
COC(O)CCC(C)=O	C=C(O)CCC(O)OC	0.574	0.587
C#CC(O)C(C)=O	C#CC(O)C(=C)O	0.557	0.594
C#CC(O)C(C)=O	C#CC(=O)C(C)O	0.027	0.047
C#CCC(O)C(C)=O	C#CCC(O)=C(C)O	0.413	0.410
C#CCC(O)C(C)=O	C#CC=C(O)C(C)O	0.276	0.285
C#CCC(O)C(C)=O	C#CCC(=O)C(C)O	0.071	0.071
C#CCC(O)C(C)=O	C#CCC(O)C(=C)O	0.514	0.534
C=C(C)C(O)C(=O)CC	C=CC(O)=C(O)C(C)C	0.342	0.373
C=C(C)C(O)C(=O)CC	C=CC(O)C(=O)C(C)C	0.157	0.167
C=C(C)C(O)C(=O)CC	CC=C(O)C(=O)C(C)C	-0.317	-0.308
C=C(C)C(O)C(=O)CC	C=CC(O)C(O)=C(C)C	0.637	0.632
C=C(C)C(O)C(=O)CO	CC(C)=C(O)C(O)C=O	-0.039	-0.033
C=C(C)C(O)C(=O)CO	CC(C)=C(O)C(O)=CO	0.227	0.229
C=C(C)C(O)C(=O)CO	CC(C)C(=O)C(=O)CO	-0.397	-0.408
C=C(C)C(O)C(=O)CO	CC(C)C(O)C(=O)C=O	-0.195	-0.190
C=C(C)C(O)C(C)=O	C=C(O)C(=O)C(C)C	-0.192	-0.158
C=C(C)C(O)C(C)=O	CC(=O)C(=O)C(C)C	-0.394	-0.409
C=C(C)C(O)C(C)=O	C=C(C)C(=O)C(C)O	0.001	0.023
C=C(C)C(O)C(C)=O	C=C(O)C(O)=C(C)C	0.430	0.446
C=CCC(O)C(=O)CC	CC=CC(=O)C(O)CC	-0.175	-0.166
C=CCC(O)C(=O)CC	C=CCC(=O)C(O)CC	0.029	0.036
C=CCC(O)C(=O)CC	CCCC(=O)C(=O)CC	-0.506	-0.532
C=CCC(O)C(=O)CC	C=CC(O)C(O)=CCC	0.549	0.549
C=CCCC(=O)C(O)F	C=CCCC(O)C(=O)F	-0.331	-0.326
C=CCCC(=O)C(O)F	C=CCC=C(O)C(O)F	0.396	0.422
C=CCCC(=O)C(O)F	C=CCCC(O)=C(O)F	0.692	0.686
CC#CC(O)C(=O)CS	CC#CC(O)C(O)=CS	0.385	0.382
CC#CC(O)C(=O)CS	CC#CC(O)C(O)C=S	0.503	0.535
CC#CC(O)C(=O)CS	CC#CC(=O)C(O)CS	-0.135	-0.112
CC#CC(O)C(=O)CS	CC#CC(O)=C(O)CS	0.098	0.116
CC#CC(O)C(C)=O	CC#CC(O)=C(C)O	0.148	0.132
CC#CC(O)C(C)=O	C=C(O)C(O)C#CC	0.550	0.587
CC#CC(O)C(C)=O	CC#CC(=O)C(C)O	-0.038	-0.016
CC(=O)C(N)O	CC(O)=C(N)O	0.482	0.495
CC(=O)C(N)O	CC(O)C(N)=O	-0.557	-0.553
CC(=O)C(N)O	C=C(O)C(N)O	0.570	0.604
CC(=O)C(N)O	CC(O)C(=N)O	-0.011	0.022